# Computed geometry (gas phase, Å, at the energy minimum)

## COC(=O)c1cn(/C=C\c2cc([N+](=O)[O-])ccc2O)c2c1CCC2, C17H16N2O5

40
C17H16N2O5
H 3.0249 1.1301 3.1824
H -1.5103 2.6417 4.4308
C -0.8682 3.2570 3.8060
O 0.0159 2.4352 3.0384
O -5.6359 -2.0526 -2.7153
H 0.7810 0.0523 -2.2635
C -0.9993 -1.5988 -2.0800
H 5.0338 0.8094 1.8695
C -3.3714 -1.7747 -2.4239
C 1.2077 -1.8564 -0.8602
C -1.0877 -0.2397 -2.4239
C 0.3493 0.7509 1.4767
O -4.4583 -3.7880 -2.1728
H -2.1323 -3.4188 -1.8684
O -0.0057 0.5650 -2.4781
C -0.6107 1.5577 2.2308
H 4.0035 -1.2321 1.0911
C 4.1314 0.9635 1.2818
C 2.9375 1.4596 2.1450
C -0.0262 -0.2389 0.5965
C 2.2040 -0.1623 0.6115
H -0.2274 3.8846 4.4146
C -3.4691 -0.4240 -2.7320
H 4.3529 1.7183 0.5285
H 2.1410 -2.3979 -0.7867
H -1.0118 -0.5721 0.3267
C -2.1623 -2.3662 -2.1068
H 2.8700 2.5456 2.1581
C 1.7775 0.7950 1.4718
C 3.6839 -0.3356 0.5527
O -1.8124 1.4653 2.1550
H 0.5354 -3.1313 -2.3236
H -1.4879 3.8624 3.1495
N -4.5783 -2.5995 -2.4375
C -2.3172 0.3399 -2.7352
H -4.4306 0.0026 -2.9688
C 0.2925 -2.2362 -1.7654
H 4.0943 -0.3935 -0.4557
N 1.1111 -0.8086 0.0601
H -2.3442 1.3912 -2.9795

Rotational constants (GHz): 0.390, 0.135, 0.112

## O=C(CCCO)SCC(F)F, C6H10F2O2S

21
C6H10F2O2S
S 1.2275 -1.2945 -0.9576
C -1.5539 0.4885 1.7038
H 1.2058 0.1050 2.3528
H 1.2629 -1.5656 1.7652
C 0.9499 -0.0576 0.2763
C -0.0800 0.1815 -2.8771
H -1.1582 -1.5979 1.4254
F 0.0600 1.0081 -3.9456
C -0.7374 -0.7650 1.9926
C 1.2917 -0.2332 -2.4074
O -0.9891 1.6508 2.2791
H -2.5486 0.3761 2.1310
F -0.7770 -0.9032 -3.3005
H 1.8721 0.6536 -2.1658
H -1.6755 0.6175 0.6245
H -0.2776 1.9334 1.6958
H -0.8150 -1.0139 3.0506
H 1.7804 -0.7953 -3.2005
C 0.7547 -0.6072 1.6634
H -0.6656 0.6951 -2.1180
O 0.8730 1.1237 0.0119

Rotational constants (GHz): 1.485, 0.505, 0.456

## C=C(C)CC(=O)/C=C(\O)S(C)(=O)=O, C8H12O4S

25
C8H12O4S
C -1.7889 1.7626 -0.9419
H -0.2909 1.2518 -2.3817
C 0.4464 -0.1891 -0.1235
O 2.6560 0.3357 1.7029
C -0.6029 -0.4185 -1.1089
O 1.5685 -1.4104 3.1002
O 0.5252 -2.4949 0.4698
C 3.3884 -2.1505 1.4000
H 2.9506 -3.1438 1.3873
H -3.4323 2.0431 0.4099
C -1.1282 0.7743 -1.8703
H -0.1789 -2.4800 -0.2314
C -3.0270 1.2793 -0.2490
H -1.7589 3.6863 -0.0856
O -1.0549 -1.5495 -1.3073
H -3.7908 1.0046 -0.9784
H 0.8436 0.7970 0.0552
H -2.8213 0.3862 0.3443
H 4.1574 -2.0766 2.1659
H -0.3896 3.3082 -1.2685
C -1.2842 2.9830 -0.7553
S 2.1460 -0.9912 1.8622
H 3.7863 -1.8722 0.4283
C 0.9153 -1.2361 0.5866
H -1.8348 0.4007 -2.6109

Rotational constants (GHz): 1.282, 0.379, 0.336

## CP(C)[P@@H]CC(F)(F)F, C4H9F3P2

18
C4H9F3P2
C -0.9820 -1.7249 0.6854
H 2.6865 1.3224 -1.8625
C 0.0448 2.0088 -0.6470
P 0.5217 -0.6368 0.8834
F -3.3193 -1.8216 0.8951
C -2.2551 -1.0283 1.0695
H 2.9765 -0.3007 -1.2332
F -2.2576 -0.6429 2.3495
H -1.0287 1.9977 -0.4712
H -1.0923 -2.0817 -0.3369
H 0.2461 2.6766 -1.4850
H 2.7615 1.0623 -0.1122
C 2.4376 0.6290 -1.0593
F -2.4633 0.0723 0.3274
H -0.8732 -2.5811 1.3497
H 0.5513 2.3858 0.2412
P 0.6193 0.3206 -1.1055
H 1.4262 -1.6576 0.5115

Rotational constants (GHz): 2.286, 0.627, 0.575

## O=Cc1nc2ccc(C(=O)O)cc2[nH]1, C9H6N2O3

20
C9H6N2O3
O 2.4516 0.3348 3.3021
C -1.6434 -0.3811 -2.0965
O -2.4489 0.5751 -4.0797
H 1.1064 1.9759 -0.0330
C 0.7084 0.9995 0.2015
C 1.1157 0.3422 1.3532
C -0.2952 -1.5869 0.8997
H 3.0858 0.8831 3.7800
C -0.7194 -0.9418 -0.2669
H -0.6793 -2.5627 1.1568
O 2.5524 2.1392 1.9820
C -0.2138 0.3332 -0.5960
C 2.0995 1.0457 2.2122
C -2.4630 -0.3634 -3.3142
N -0.8282 0.6637 -1.7777
H -0.7291 1.4970 -2.3310
N -1.6143 -1.3647 -1.2266
C 0.6212 -0.9351 1.6990
H 0.9744 -1.3972 2.6074
H -3.0809 -1.2565 -3.4724

Rotational constants (GHz): 2.201, 0.346, 0.299

## C[C@H]1C=C[C@H](OC(F)(F)F)C=C1, C8H9F3O

21
C8H9F3O
F -2.8368 2.6712 0.4351
H 2.5493 -0.8687 -0.1742
C 1.5180 -1.1080 0.1096
C -0.4059 -0.1107 -1.1382
O -0.8352 2.1323 -0.3793
F -1.8820 3.8894 -1.0642
C 1.5007 -2.5728 0.5631
C 0.0742 0.6149 1.2025
F -2.7026 1.9627 -1.5841
H 1.7419 -0.2380 2.1238
C 0.6521 -0.9193 -1.0950
H 0.9068 -1.5035 -1.9717
H -1.8555 0.4750 0.3177
H 2.1622 -2.7218 1.4159
C -2.0355 2.6475 -0.6412
H -0.1643 1.2455 2.0485
C -0.8334 0.7229 0.0243
H 1.8289 -3.2289 -0.2424
C 1.1269 -0.2006 1.2322
H 0.4920 -2.8634 0.8543
H -1.0017 -0.0257 -2.0367

Rotational constants (GHz): 2.519, 0.467, 0.435